**Reaction enthalpies from bond strengths (calculated, gas phase, 298.15 K, bond dissociation enthalpies in kcal/mol, from a machine-learned potential, ±0.6 kcal/mol)**

CS(=O)(=O)c1cccc(C(=O)O)n1 + hydrogen, [H][H] -> 2-methylsulfonylpyridine, CS(=O)(=O)c1ccccn1 + formic acid, O=CO
Broken: C-C in CS(=O)(=O)c1cccc(C(=O)O)n1 101.7, H-H in hydrogen, [H][H] 104.1
Formed: C-H in 2-methylsulfonylpyridine, CS(=O)(=O)c1ccccn1 108.7, C-H in formic acid, O=CO 98.4
ΔH = 205.8 - 207.1 = -1.3 kcal/mol